Effects of one substituent, computed (isolated molecules, 298.15 K, ±2 kJ/mol)

Addition of bromine to the C=C bond with BrBr:

{"substituent": "H", "molecule": "OCC1=CCCC1", "product": "OCC1(Br)CCCC1Br", "reaction_enthalpy_kj_per_mol": -128.1}
{"substituent": "methyl", "molecule": "CC1CCC=C1CO", "product": "CC1CCC(Br)C1(Br)CO", "reaction_enthalpy_kj_per_mol": -123.1}
{"substituent": "ethynyl", "molecule": "C#CC1CCC=C1CO", "product": "C#CC1CCC(Br)C1(Br)CO", "reaction_enthalpy_kj_per_mol": -122.3}
{"substituent": "carboxymethyl", "molecule": "O=C(O)CC1CCC=C1CO", "product": "O=C(O)CC1CCC(Br)C1(Br)CO", "reaction_enthalpy_kj_per_mol": -113.0}
{"substituent": "fluoro", "molecule": "OCC1=CCCC1F", "product": "OCC1(Br)C(F)CCC1Br", "reaction_enthalpy_kj_per_mol": -111.2}

Hydrogenation of the C=N bond with [H][H]:

{"substituent": "4-methoxyphenyl", "molecule": "COc1ccc(COC(C)=N)cc1", "product": "COc1ccc(COC(C)N)cc1", "reaction_enthalpy_kj_per_mol": -63.7}
{"substituent": "carbamoyl", "molecule": "CC(=N)OCC(N)=O", "product": "CC(N)OCC(N)=O", "reaction_enthalpy_kj_per_mol": -57.7}
{"substituent": "cyano", "molecule": "CC(=N)OCC#N", "product": "CC(N)OCC#N", "reaction_enthalpy_kj_per_mol": -57.3}
{"substituent": "cyanomethyl", "molecule": "CC(=N)OCCC#N", "product": "CC(N)OCCC#N", "reaction_enthalpy_kj_per_mol": -54.5}
{"substituent": "4-fluorophenyl", "molecule": "CC(=N)OCc1ccc(F)cc1", "product": "CC(N)OCc1ccc(F)cc1", "reaction_enthalpy_kj_per_mol": -52.2}

Proton affinity:

{"substituent": "cyanomethyl", "molecule": "N#CCC(=S)CBr", "product": "N#CCC(=[SH+])CBr", "proton_affinity_kj_per_mol": 764.0}
{"substituent": "trifluoromethoxy", "molecule": "FC(F)(F)OC(=S)CBr", "product": "FC(F)(F)OC(=[SH+])CBr", "proton_affinity_kj_per_mol": 771.8}
{"substituent": "methoxy", "molecule": "COC(=S)CBr", "product": "COC(=[SH+])CBr", "proton_affinity_kj_per_mol": 826.7}
{"substituent": "ethyl", "molecule": "CCC(=S)CBr", "product": "CCC(=[SH+])CBr", "proton_affinity_kj_per_mol": 827.7}
{"substituent": "amino", "molecule": "NC(=S)CBr", "product": "NC(=[SH+])CBr", "proton_affinity_kj_per_mol": 857.1}